Proton affinities, calculated (isolated molecules, 298.15 K, machine-learned potential, ±2 kJ/mol):

CN(C)c1nc(Cl)co1

ion formed: atom; proton affinity (kJ/mol)
- C[NH+](C)c1nc(Cl)co1: N; 857

CC(=O)OCCS(C)=O

- CC(=O)OCCS(C)=[OH+]: O; 926

FN1CCNCC1

- FN1CC[NH2+]CC1: N; 919
- F[NH+]1CCNCC1: N; 879

CC(=O)NCOC(=O)c1ccccc1

- CC(=[OH+])NCOC(=O)c1ccccc1: O; 917

CC(C)(C)c1ccoc1S(=O)(=O)C1CCCCCC1

- CC(C)(C)c1ccoc1S(=O)(=[OH+])C1CCCCCC1: O; 860

CC(=O)C1CCCC(C#N)O1

- CC(=[OH+])C1CCCC(C#N)O1: O; 839
- CC(=O)C1CCCC(C#N)[OH+]1: O; 799
- CC(=O)C1CCCC(C#[NH+])O1: N; 778

CSc1cc(NCC2CCC(O)c3cncnc32)ccc1O

- CSc1cc([NH2+]CC2CCC(O)c3cncnc32)ccc1O: N; 979
- CSc1cc(NCC2CCC(O)c3cnc[nH+]c32)ccc1O: N; 971
- CSc1cc(NCC2CCC(O)c3c[nH+]cnc32)ccc1O: N; 956
- C[SH+]c1cc(NCC2CCC(O)c3cncnc32)ccc1O: S; 885
- CSc1cc(NCC2CCC(O)c3cncnc32)ccc1[OH2+]: O; 825

Cc1ccc(C2NC2B(O)O)cc1

- Cc1ccc(C2[NH2+]C2B(O)O)cc1: N; 951
- Cc1ccc(C2NC2B(O)[OH2+])cc1: O; 786

Nc1ccc(C(=O)O)nc1

- Nc1ccc(C(=O)O)[nH+]c1: N; 938
- Nc1ccc(C(O)=[OH+])nc1: O; 888
- [NH3+]c1ccc(C(=O)O)nc1: N; 816

CC=CC=NC(F)(F)F

- CC=CC=[NH+]C(F)(F)F: N; 874

COc1cncc(C#N)c1

- COc1c[nH+]cc(C#N)c1: N; 892
- COc1cncc(C#[NH+])c1: N; 799
- C[OH+]c1cncc(C#N)c1: O; 714

COCC1CCC=CC1CO

- C[OH+]CC1CCC=CC1CO: O; 906